Computed conformers (gas phase, atoms numbered as in the SMILES, hydrogens last, machine-learned potential, ±0.4 kJ/mol)

C#CCCSCc1ccco1:

conformer: shape, relative energy (kJ/mol)
1: C2-C3-C4-S5 -179°; C3-C4-S5-C6 91°; C4-S5-C6-C7 -55°; S5-C6-C7-C8 108°, 0.0
2: C2-C3-C4-S5 179°; C3-C4-S5-C6 70°; C4-S5-C6-C7 57°; S5-C6-C7-C8 -104°, 0.6
3: C2-C3-C4-S5 72°; C3-C4-S5-C6 -83°; C4-S5-C6-C7 -58°; S5-C6-C7-C8 101°, 0.9
4: C2-C3-C4-S5 -179°; C3-C4-S5-C6 178°; C4-S5-C6-C7 -65°; S5-C6-C7-C8 103°, 4.0
5: C2-C3-C4-S5 -60°; C3-C4-S5-C6 -63°; C4-S5-C6-C7 -55°; S5-C6-C7-C8 110°, 4.3

N/C=C/C=C/C=C/C1CCC1:

1: H12-N1-C2-C3 19°; C2-C3-C4-C5 180°; C4-C5-C6-C7 -180°; C6-C7-C8-C9 128°, 0.0
2: H12-N1-C2-C3 -19°; C2-C3-C4-C5 -180°; C4-C5-C6-C7 -180°; C6-C7-C8-C9 53°, 8.1
3: H12-N1-C2-C3 -156°; C2-C3-C4-C5 -28°; C4-C5-C6-C7 -180°; C6-C7-C8-C9 -128°, 14.1
4: H12-N1-C2-C3 -19°; C2-C3-C4-C5 179°; C4-C5-C6-C7 -28°; C6-C7-C8-C9 12°, 15.4
5: H12-N1-C2-C3 -147°; C2-C3-C4-C5 28°; C4-C5-C6-C7 179°; C6-C7-C8-C9 59°, 20.3

N/C=C/C=C\C=C/C1CCC1:

1: H12-N1-C2-C3 152°; C2-C3-C4-C5 -180°; C4-C5-C6-C7 178°; C6-C7-C8-C9 129°, 0.0
2: H12-N1-C2-C3 -152°; C2-C3-C4-C5 175°; C4-C5-C6-C7 -53°; C6-C7-C8-C9 124°, 7.0
3: H12-N1-C2-C3 152°; C2-C3-C4-C5 179°; C4-C5-C6-C7 -178°; C6-C7-C8-C9 -178°, 7.0
4: H12-N1-C2-C3 151°; C2-C3-C4-C5 175°; C4-C5-C6-C7 -53°; C6-C7-C8-C9 124°, 7.6
5: H12-N1-C2-C3 -19°; C2-C3-C4-C5 -179°; C4-C5-C6-C7 179°; C6-C7-C8-C9 54°, 10.9